Reaction energies, calculated (isolated molecules, 298.15 K, from a machine-learned potential, ±0.8 kcal/mol)

reaction,type,reaction enthalpy (kcal/mol)
NC(=O)c1cccc(NCCO)c1 + water (O) → ammonia (N) + O=C(O)c1cccc(NCCO)c1,hydrolysis of the C(=O)-N bond,0.1
NC(=O)c1cccc(NCCO)c1 + methane (C) → CCNc1cccc(C(N)=O)c1 + methanol (CO),exchange of groups with methane,6.4
NC(=O)c1cccc(NCCO)c1 → C=CNc1cccc(C(N)=O)c1 + water (O),loss of water,5.6
NC(=O)c1cccc(NCCO)c1 + chlorine (ClCl) → NC(=O)c1cccc(NCC(O)Cl)c1 + hydrogen chloride (Cl),chlorination of a saturated carbon,-34.6
NC(=O)c1cccc(NCCO)c1 + chlorine (ClCl) → NC(=O)c1ccc(Cl)c(NCCO)c1 + hydrogen chloride (Cl),chlorination of the aromatic ring,-30.3
NC(=O)c1cccc(NCCO)c1 + nitric acid (O[N+](=O)[O-]) → NC(=O)c1cccc(NCCO)c1[N+](=O)[O-] + water (O),nitration of the aromatic ring with nitric acid,-25.4
NC(=O)c1cccc(NCCO)c1 + chlorine (ClCl) → NC(=O)c1cc(Cl)cc(NCCO)c1 + hydrogen chloride (Cl),chlorination of the aromatic ring,-29.3
NC(=O)c1cccc(NCCO)c1 + nitric acid (O[N+](=O)[O-]) → NC(=O)c1cc(NCCO)ccc1[N+](=O)[O-] + water (O),nitration of the aromatic ring with nitric acid,-25.6
NC(=O)c1cccc(NCCl)c1 + water (O) → ammonia (N) + O=C(O)c1cccc(NCCl)c1,hydrolysis of the C(=O)-N bond,0.1
NC(=O)c1cccc(NCCl)c1 + chlorine (ClCl) → NC(=O)c1ccc(Cl)c(NCCl)c1 + hydrogen chloride (Cl),chlorination of the aromatic ring,-30.1
NC(=O)c1cccc(NCCl)c1 + nitric acid (O[N+](=O)[O-]) → NC(=O)c1cccc(NCCl)c1[N+](=O)[O-] + water (O),nitration of the aromatic ring with nitric acid,-25.0
NC(=O)c1cccc(NCCl)c1 + chlorine (ClCl) → NC(=O)c1cc(NCCl)ccc1Cl + hydrogen chloride (Cl),chlorination of the aromatic ring,-26.6
NC(=O)c1cccc(NCCl)c1 + nitric acid (O[N+](=O)[O-]) → NC(=O)c1cc(NCCl)cc([N+](=O)[O-])c1 + water (O),nitration of the aromatic ring with nitric acid,-29.9
NC(=O)c1cccc(NCCl)c1 + water (O) → NC(=O)c1cccc(NCO)c1 + hydrogen chloride (Cl),exchange of chlorine for hydroxyl,3.8
NC(=O)c1cccc(NCCl)c1 + methane (C) → Cc1cccc(NCCl)c1 + formamide (NC=O),exchange of groups with methane,8.4
NC(=O)c1cccc(NCCl)c1 + chlorine (ClCl) → NC(=O)c1cccc(NC(Cl)Cl)c1 + hydrogen chloride (Cl),chlorination of a saturated carbon,-25.2
NC(=O)c1cccc(NCF)c1 + chlorine (ClCl) → NC(=O)c1cccc(NC(F)Cl)c1 + hydrogen chloride (Cl),chlorination of a saturated carbon,-28.6
NC(=O)c1cccc(NCF)c1 + nitric acid (O[N+](=O)[O-]) → NC(=O)c1cc(NCF)cc([N+](=O)[O-])c1 + water (O),nitration of the aromatic ring with nitric acid,-30.0
NC(=O)c1cccc(NCF)c1 + methane (C) → Cc1cccc(NCF)c1 + formamide (NC=O),exchange of groups with methane,8.5
NC(=O)c1cccc(NCF)c1 + chlorine (ClCl) → NC(=O)c1cc(Cl)cc(NCF)c1 + hydrogen chloride (Cl),chlorination of the aromatic ring,-29.0
NC(=O)c1cccc(NCF)c1 + nitric acid (O[N+](=O)[O-]) → NC(=O)c1ccc([N+](=O)[O-])c(NCF)c1 + water (O),nitration of the aromatic ring with nitric acid,-30.0
NC(=O)c1cccc(NCF)c1 + chlorine (ClCl) → NC(=O)c1ccc(Cl)c(NCF)c1 + hydrogen chloride (Cl),chlorination of the aromatic ring,-29.8
NC(=O)c1cccc(NCF)c1 + water (O) → ammonia (N) + O=C(O)c1cccc(NCF)c1,hydrolysis of the C(=O)-N bond,0.1